Calculated reaction energies (isolated molecules, 298.15 K, ±3 kJ/mol)

| reaction | type | heat of reaction (kJ/mol) | Gibbs energy of reaction (kJ/mol) |
| --- | --- | --- | --- |
| NC1CCN(O)C(=O)C1 + ClCl = NC1CCN(O)C(=O)C1Cl + Cl | chlorination of a saturated carbon | -112.0 | -110.2 |
| NC1CCN(O)C(=O)C1 + ClCl = NC1CC(=O)N(O)C(Cl)C1 + Cl | chlorination of a saturated carbon | -128.4 | -126.8 |
| NCC1CCNC(=O)C1 + ClCl = NCC1CC(=O)NC(Cl)C1 + Cl | chlorination of a saturated carbon | -141.0 | -137.9 |
| NCC1CCNC(=O)C1 + C = CC1CCNC(=O)C1 + CN | exchange of groups with methane | 17.4 | 9.7 |
| NCC1CCNC(=O)C1 + ClCl = NCC1(Cl)CCNC(=O)C1 + Cl | chlorination of a saturated carbon | -142.2 | -136.8 |
| NCN1CCCCC1=O + ClCl = NCN1CCCC(Cl)C1=O + Cl | chlorination of a saturated carbon | -115.2 | -112.5 |
| NCN1CCCCC1=O + ClCl = NCN1CCC(Cl)CC1=O + Cl | chlorination of a saturated carbon | -130.3 | -127.2 |
| NN1CCC(F)CC1=O + ClCl = NN1CCC(F)C(Cl)C1=O + Cl | chlorination of a saturated carbon | -107.6 | -104.4 |
| NN1CCC(F)CC1=O + ClCl = NN1C(=O)CC(F)CC1Cl + Cl | chlorination of a saturated carbon | -132.9 | -129.5 |
| NN1CCC(S)CC1=O + ClCl = NN1CCC(S)(Cl)CC1=O + Cl | chlorination of a saturated carbon | -123.4 | -119.6 |
| NN1CCC(S)CC1=O + ClCl = NN1CCC(S)C(Cl)C1=O + Cl | chlorination of a saturated carbon | -112.5 | -107.9 |
| O=C1CC(Br)CCN1 = O=C1C=CCCN1 + Br | loss of hydrogen bromide | 63.4 | 19.2 |
| O=C1CC(Br)CCN1 + Cl = O=C1CC(Cl)CCN1 + Br | exchange of bromine for chlorine | 7.0 | 7.8 |
| O=C1CC(Br)CCN1 + ClCl = O=C1CC(Br)CC(Cl)N1 + Cl | chlorination of a saturated carbon | -134.8 | -131.9 |
| O=C1CC(Br)CCN1 = O=C1CC=CCN1 + Br | loss of hydrogen bromide | 67.5 | 20.0 |